Computed conformers (gas phase, atoms numbered as in the SMILES, hydrogens last, ±0.004 eV)

CC(=O)Oc1cc(CO)on1

conformer	shape	energy above the lowest (eV)
1	C1-C2-O4-C5 -179°; C2-O4-C5-C6 -27°; C6-C7-C8-O9 -108°; C7-C8-O9-H18 -61°	0.000
2	C1-C2-O4-C5 -178°; C2-O4-C5-C6 -34°; C6-C7-C8-O9 13°; C7-C8-O9-H18 63°	0.010
3	C1-C2-O4-C5 180°; C2-O4-C5-C6 29°; C6-C7-C8-O9 -108°; C7-C8-O9-H18 59°	0.029
4	C1-C2-O4-C5 178°; C2-O4-C5-C6 -43°; C6-C7-C8-O9 -8°; C7-C8-O9-H18 173°	0.040
5	C1-C2-O4-C5 -180°; C2-O4-C5-C6 0°; C6-C7-C8-O9 0°; C7-C8-O9-H18 -179°	0.049

NCC(=O)O/N=C/C(N)=O

conformer	shape	energy above the lowest (eV)
1	H11-N1-C2-C3 -60°; N1-C2-C3-O4 -2°; C2-C3-O5-N6 179°; C3-O5-N6-C7 -180°; N6-C7-C8-N9 1°	0.000
2	H11-N1-C2-C3 161°; N1-C2-C3-O4 -22°; C2-C3-O5-N6 175°; C3-O5-N6-C7 178°; N6-C7-C8-N9 0°	0.057
3	H11-N1-C2-C3 -58°; N1-C2-C3-O4 0°; C2-C3-O5-N6 0°; C3-O5-N6-C7 180°; N6-C7-C8-N9 0°	0.061
4	H11-N1-C2-C3 60°; N1-C2-C3-O4 109°; C2-C3-O5-N6 175°; C3-O5-N6-C7 178°; N6-C7-C8-N9 2°	0.088

C#C[C@]1(/C=C/N2CCCN[C@H]2O)CC[C@H](B(O)O)S1

conformer	shape	energy above the lowest (eV)
1	C2-C3-C4-C5 130°; C4-C5-N6-C7 8°; N10-C11-O12-H31 -44°; C14-C15-B16-O17 -110°; C15-B16-O17-H37 -1°	0.000
2	C2-C3-C4-C5 -115°; C4-C5-N6-C7 8°; N10-C11-O12-H31 -42°; C14-C15-B16-O17 -110°; C15-B16-O17-H37 -2°	0.042
3	C2-C3-C4-C5 -180°; C4-C5-N6-C7 -7°; N10-C11-O12-H31 -47°; C14-C15-B16-O17 83°; C15-B16-O17-H37 -177°	0.098
4	C2-C3-C4-C5 3°; C4-C5-N6-C7 -160°; N10-C11-O12-H31 46°; C14-C15-B16-O17 -90°; C15-B16-O17-H37 -7°	0.179
5	C2-C3-C4-C5 5°; C4-C5-N6-C7 -176°; N10-C11-O12-H31 58°; C14-C15-B16-O17 163°; C15-B16-O17-H37 176°	0.334

C#C[C@]1(/C=C/N2CCCN[C@H]2O)CC[C@@H](B(O)O)S1

conformer	shape	energy above the lowest (eV)
1	C2-C3-C4-C5 6°; C4-C5-N6-C7 11°; N10-C11-O12-H31 -28°; C14-C15-B16-O17 -84°; C15-B16-O17-H37 177°	0.000
2	C2-C3-C4-C5 9°; C4-C5-N6-C7 6°; N10-C11-O12-H31 -171°; C14-C15-B16-O17 -164°; C15-B16-O17-H37 -175°	0.197
3	C2-C3-C4-C5 130°; C4-C5-N6-C7 -158°; N10-C11-O12-H31 175°; C14-C15-B16-O17 11°; C15-B16-O17-H37 178°	0.269
4	C2-C3-C4-C5 177°; C4-C5-N6-C7 -10°; N10-C11-O12-H31 72°; C14-C15-B16-O17 -167°; C15-B16-O17-H37 0°	0.312
5	C2-C3-C4-C5 3°; C4-C5-N6-C7 -165°; N10-C11-O12-H31 -60°; C14-C15-B16-O17 17°; C15-B16-O17-H37 176°	0.315

C#C[C@]1(/C=C/N2CCCN[C@@H]2O)CC[C@@H](B(O)O)S1

conformer	shape	energy above the lowest (eV)
1	C2-C3-C4-C5 5°; C4-C5-N6-C7 -9°; N10-C11-O12-H31 44°; C14-C15-B16-O17 -71°; C15-B16-O17-H37 -3°	0.000
2	C2-C3-C4-C5 7°; C4-C5-N6-C7 11°; N10-C11-O12-H31 -54°; C14-C15-B16-O17 -163°; C15-B16-O17-H37 -175°	0.129
3	C2-C3-C4-C5 9°; C4-C5-N6-C7 143°; N10-C11-O12-H31 42°; C14-C15-B16-O17 -163°; C15-B16-O17-H37 -175°	0.133
4	C2-C3-C4-C5 -117°; C4-C5-N6-C7 8°; N10-C11-O12-H31 47°; C14-C15-B16-O17 15°; C15-B16-O17-H37 176°	0.261
5	C2-C3-C4-C5 123°; C4-C5-N6-C7 -5°; N10-C11-O12-H31 -174°; C14-C15-B16-O17 -170°; C15-B16-O17-H37 -1°	0.284

C/C=C\c1cccc(C2CCC2)c1

conformer	shape	energy above the lowest (eV)
1	C2-C3-C4-C5 -141°; C7-C8-C9-C10 132°	0.000
2	C2-C3-C4-C5 142°; C7-C8-C9-C10 -56°	0.007
3	C2-C3-C4-C5 142°; C7-C8-C9-C10 -149°	0.008
4	C2-C3-C4-C5 -40°; C7-C8-C9-C10 -52°	0.008
5	C2-C3-C4-C5 -143°; C7-C8-C9-C10 -144°	0.010